## Bond strengths (calculated, isolated molecules, 298.15 K, ±2 kJ/mol)

### CC(CCN)CC(C)(C)C

bond: radicals formed, bond dissociation enthalpy (kJ/mol)
- C-C: [CH3] + CC(C)(C)C[CH]CCN, 360.1
- C-C: C[CH]CC(C)(C)C + [CH2]CN, 358.4
- C-C: [CH2]C(C)CC(C)(C)C + [CH2]N, 342.6
- C-N: [CH2]CC(C)CC(C)(C)C + [NH2], 357.2
- C-C: C[CH]CCN + [CH2]C(C)(C)C, 357.5
- C-C: [CH2]C(C)CCN + C[C](C)C, 354.0
- C-C: C[C](C)CC(C)CCN + [CH3], 357.1
- C-H: [CH2]C(CCN)CC(C)(C)C + [H], 423.7
- C-H: C[C](CCN)CC(C)(C)C + [H], 396.8
- C-H: CC([CH]CN)CC(C)(C)C + [H], 414.9
- C-H: CC(C[CH]N)CC(C)(C)C + [H], 385.1
- N-H: CC(CC[NH])CC(C)(C)C + [H], 415.3
- C-H: CC([CH]C(C)(C)C)CCN + [H], 406.2
- C-H: [CH2]C(C)(C)CC(C)CCN + [H], 426.9

### CC(CCN)CC(F)(F)F

- C-C: [CH3] + NCC[CH]CC(F)(F)F, 366.0
- C-C: C[CH]CC(F)(F)F + [CH2]CN, 364.7
- C-C: [CH2]C(C)CC(F)(F)F + [CH2]N, 343.3
- C-N: [CH2]CC(C)CC(F)(F)F + [NH2], 355.1
- C-C: C[CH]CCN + [CH2]C(F)(F)F, 377.3
- C-C: [CH2]C(C)CCN + F[C](F)F, 422.7
- C-F: CC(CCN)C[C](F)F + [F], 531.4
- C-H: [CH2]C(CCN)CC(F)(F)F + [H], 426.6
- C-H: C[C](CCN)CC(F)(F)F + [H], 401.6
- C-H: CC([CH]CN)CC(F)(F)F + [H], 414.7
- C-H: CC(C[CH]N)CC(F)(F)F + [H], 381.2
- N-H: CC(CC[NH])CC(F)(F)F + [H], 419.1
- C-H: CC([CH]C(F)(F)F)CCN + [H], 421.7

### CC(CCN)CC(N)=O

- C-C: [CH3] + NCC[CH]CC(N)=O, 360.7
- C-C: C[CH]CC(N)=O + [CH2]CN, 372.4
- C-C: [CH2]C(C)CC(N)=O + [CH2]N, 347.9
- C-N: [CH2]CC(C)CC(N)=O + [NH2], 359.7
- C-C: C[CH]CCN + [CH2]C(N)=O, 358.8
- C-C: [CH2]C(C)CCN + N[C]=O, 372.5
- C-N: CC(C[C]=O)CCN + [NH2], 415.4
- C-H: [CH2]C(CCN)CC(N)=O + [H], 424.9
- C-H: C[C](CCN)CC(N)=O + [H], 393.8
- C-H: CC([CH]CN)CC(N)=O + [H], 415.9
- C-H: CC(C[CH]N)CC(N)=O + [H], 379.2
- N-H: CC(CC[NH])CC(N)=O + [H], 412.3
- C-H: CC([CH]C(N)=O)CCN + [H], 399.8
- N-H: CC(CCN)CC([NH])=O + [H], 470.8

### CC(CCN)CCO

- C-C: [CH3] + NCC[CH]CCO, 355.3
- C-C: C[CH]CCO + [CH2]CN, 372.1
- C-C: [CH2]C(C)CCO + [CH2]N, 348.6
- C-N: [CH2]CC(C)CCO + [NH2], 363.8
- C-C: C[CH]CCN + [CH2]CO, 372.1
- C-C: [CH2]C(C)CCN + [CH2]O, 368.7
- C-O: [CH2]CC(C)CCN + [OH], 401.9
- C-H: [CH2]C(CCN)CCO + [H], 432.2
- C-H: C[C](CCN)CCO + [H], 394.0
- C-H: CC([CH]CN)CCO + [H], 421.9
- C-H: CC(C[CH]N)CCO + [H], 392.3
- N-H: CC(CC[NH])CCO + [H], 428.1
- C-H: CC([CH]CO)CCN + [H], 412.7
- C-H: CC(C[CH]O)CCN + [H], 396.6
- O-H: CC(CCN)CC[O] + [H], 448.5

### CC(CCN)CN(C)C

- C-C: [CH3] + CN(C)C[CH]CCN, 366.6
- C-C: C[CH]CN(C)C + [CH2]CN, 366.8
- C-C: [CH2]C(C)CN(C)C + [CH2]N, 342.7
- C-N: [CH2]CC(C)CN(C)C + [NH2], 356.5
- C-C: C[CH]CCN + [CH2]N(C)C, 332.1
- C-N: [CH2]C(C)CCN + C[N]C, 334.2
- C-N: C[N]CC(C)CCN + [CH3], 327.0
- C-H: [CH2]C(CCN)CN(C)C + [H], 424.5
- C-H: C[C](CCN)CN(C)C + [H], 400.1
- C-H: CC([CH]CN)CN(C)C + [H], 412.7
- C-H: CC(C[CH]N)CN(C)C + [H], 383.8
- N-H: CC(CC[NH])CN(C)C + [H], 415.2
- C-H: CC([CH]N(C)C)CCN + [H], 385.9
- C-H: [CH2]N(C)CC(C)CCN + [H], 386.8

### CC(CCN)C[N+](=O)[O-]

- C-C: [CH3] + NCC[CH]C[N+](=O)[O-], 370.2
- C-C: C[CH]C[N+](=O)[O-] + [CH2]CN, 371.4
- C-C: [CH2]C(C)C[N+](=O)[O-] + [CH2]N, 346.2
- C-N: [CH2]CC(C)C[N+](=O)[O-] + [NH2], 357.9
- C-C: C[CH]CCN + [CH2][N+](=O)[O-], 376.2
- C-H: [CH2]C(CCN)C[N+](=O)[O-] + [H], 429.1
- C-H: C[C](CCN)C[N+](=O)[O-] + [H], 404.1
- C-H: CC([CH]CN)C[N+](=O)[O-] + [H], 413.8
- C-H: CC(C[CH]N)C[N+](=O)[O-] + [H], 378.9
- N-H: CC(CC[NH])C[N+](=O)[O-] + [H], 417.8
- C-H: CC([CH][N+](=O)[O-])CCN + [H], 404.7
- C-N: [CH2]C(C)CCN + O=[N+][O-], 265.7

### CC(CCO)CC(=O)O

- C-C: [CH3] + O=C(O)C[CH]CCO, 362.7
- C-C: C[CH]CC(=O)O + [CH2]CO, 370.9
- C-C: [CH2]C(C)CC(=O)O + [CH2]O, 364.3
- C-O: [CH2]CC(C)CC(=O)O + [OH], 393.7
- C-C: C[CH]CCO + [CH2]C(=O)O, 355.6
- C-C: [CH2]C(C)CCO + O=[C]O, 392.3
- C-O: CC(C[C]=O)CCO + [OH], 456.0
- C-H: [CH2]C(CCO)CC(=O)O + [H], 428.0
- C-H: C[C](CCO)CC(=O)O + [H], 395.2
- C-H: CC([CH]CO)CC(=O)O + [H], 408.0
- C-H: CC(C[CH]O)CC(=O)O + [H], 390.3
- O-H: CC(CC[O])CC(=O)O + [H], 441.1
- C-H: CC([CH]C(=O)O)CCO + [H], 393.6
- O-H: CC(CCO)CC([O])=O + [H], 456.1

### CC(CCO)CC(C)(C)C

- C-C: [CH3] + CC(C)(C)C[CH]CCO, 357.5
- C-C: C[CH]CC(C)(C)C + [CH2]CO, 358.6
- C-C: [CH2]C(C)CC(C)(C)C + [CH2]O, 360.9
- C-O: [CH2]CC(C)CC(C)(C)C + [OH], 393.4
- C-C: C[CH]CCO + [CH2]C(C)(C)C, 357.7
- C-C: [CH2]C(C)CCO + C[C](C)C, 352.3
- C-C: C[C](C)CC(C)CCO + [CH3], 356.4
- C-H: [CH2]C(CCO)CC(C)(C)C + [H], 424.9
- C-H: C[C](CCO)CC(C)(C)C + [H], 398.3
- C-H: CC([CH]CO)CC(C)(C)C + [H], 415.9
- C-H: CC(C[CH]O)CC(C)(C)C + [H], 395.8
- O-H: CC(CC[O])CC(C)(C)C + [H], 438.0
- C-H: CC([CH]C(C)(C)C)CCO + [H], 407.1
- C-H: [CH2]C(C)(C)CC(C)CCO + [H], 428.3